**Conformers (calculated, gas phase, atoms numbered as in the SMILES, hydrogens last, ±0.1 kcal/mol)**

C#CCc1ccnc(COC)n1:

conformer,shape,energy above the lowest (kcal/mol)
1,C2-C3-C4-C5 2°; N7-C8-C9-O10 2°; C8-C9-O10-C11 -78°,0.00
2,C2-C3-C4-C5 1°; N7-C8-C9-O10 -107°; C8-C9-O10-C11 69°,0.13
3,C2-C3-C4-C5 2°; N7-C8-C9-O10 -99°; C8-C9-O10-C11 70°,0.13
4,C2-C3-C4-C5 0°; N7-C8-C9-O10 -76°; C8-C9-O10-C11 -70°,0.28
5,C2-C3-C4-C5 1°; N7-C8-C9-O10 83°; C8-C9-O10-C11 73°,0.29

C#CCc1nccc(-c2ccc(F)cc2)n1:

conformer,shape,energy above the lowest (kcal/mol)
1,C2-C3-C4-N5 -112°; C7-C8-C9-C10 159°,0.00
2,C2-C3-C4-N5 94°; C7-C8-C9-C10 19°,0.02
3,C2-C3-C4-N5 -94°; C7-C8-C9-C10 -178°,0.23